Calculated bond dissociation enthalpies (isolated molecules, 298.15 K, from a machine-learned potential, ±0.5 kcal/mol):

CCC(=O)CC(C)C:

{"bond": "C-C", "radicals_formed": "methyl radical, [CH3] + [CH2]C(=O)CC(C)C", "bond_dissociation_enthalpy_kcal_per_mol": 84.6}
{"bond": "C-C", "radicals_formed": "ethyl radical, [CH2]C + CC(C)C[C]=O", "bond_dissociation_enthalpy_kcal_per_mol": 83.5}
{"bond": "C-C", "radicals_formed": "CC[C]=O + [CH2]C(C)C", "bond_dissociation_enthalpy_kcal_per_mol": 84.1}
{"bond": "C-C", "radicals_formed": "[CH2]C(=O)CC + isopropyl radical, C[CH]C", "bond_dissociation_enthalpy_kcal_per_mol": 82.6}
{"bond": "C-C", "radicals_formed": "C[CH]CC(=O)CC + methyl radical, [CH3]", "bond_dissociation_enthalpy_kcal_per_mol": 88.4}
{"bond": "C-H", "radicals_formed": "[CH2]CC(=O)CC(C)C + hydrogen atom, [H]", "bond_dissociation_enthalpy_kcal_per_mol": 102.2}
{"bond": "C-H", "radicals_formed": "C[CH]C(=O)CC(C)C + hydrogen atom, [H]", "bond_dissociation_enthalpy_kcal_per_mol": 91.5}
{"bond": "C-H", "radicals_formed": "CCC(=O)[CH]C(C)C + hydrogen atom, [H]", "bond_dissociation_enthalpy_kcal_per_mol": 92.3}
{"bond": "C-H", "radicals_formed": "CCC(=O)C[C](C)C + hydrogen atom, [H]", "bond_dissociation_enthalpy_kcal_per_mol": 96.8}
{"bond": "C-H", "radicals_formed": "[CH2]C(C)CC(=O)CC + hydrogen atom, [H]", "bond_dissociation_enthalpy_kcal_per_mol": 101.7}

CCC(=O)CC=O:

{"bond": "C-C", "radicals_formed": "methyl radical, [CH3] + [CH2]C(=O)CC=O", "bond_dissociation_enthalpy_kcal_per_mol": 84.5}
{"bond": "C-C", "radicals_formed": "ethyl radical, [CH2]C + O=[C]CC=O", "bond_dissociation_enthalpy_kcal_per_mol": 84.7}
{"bond": "C-C", "radicals_formed": "CC[C]=O + [CH2]C=O", "bond_dissociation_enthalpy_kcal_per_mol": 75.3}
{"bond": "C-C", "radicals_formed": "[CH2]C(=O)CC + formyl radical, [CH]=O", "bond_dissociation_enthalpy_kcal_per_mol": 76.4}
{"bond": "C-H", "radicals_formed": "[CH2]CC(=O)CC=O + hydrogen atom, [H]", "bond_dissociation_enthalpy_kcal_per_mol": 101.8}
{"bond": "C-H", "radicals_formed": "C[CH]C(=O)CC=O + hydrogen atom, [H]", "bond_dissociation_enthalpy_kcal_per_mol": 90.8}
{"bond": "C-H", "radicals_formed": "CCC(=O)[CH]C=O + hydrogen atom, [H]", "bond_dissociation_enthalpy_kcal_per_mol": 89.7}
{"bond": "C-H", "radicals_formed": "CCC(=O)C[C]=O + hydrogen atom, [H]", "bond_dissociation_enthalpy_kcal_per_mol": 89.3}

CCC(=O)CC=[N+]=[N-]:

{"bond": "C-C", "radicals_formed": "methyl radical, [CH3] + [CH2]C(=O)CC=[N+]=[N-]", "bond_dissociation_enthalpy_kcal_per_mol": 84.3}
{"bond": "C-C", "radicals_formed": "ethyl radical, [CH2]C + [N-]=[N+]=CC[C]=O", "bond_dissociation_enthalpy_kcal_per_mol": 83.6}
{"bond": "C-C", "radicals_formed": "CC[C]=O + [CH2]C=[N+]=[N-]", "bond_dissociation_enthalpy_kcal_per_mol": 64.6}
{"bond": "C-C", "radicals_formed": "[CH2]C(=O)CC + [CH]=[N+]=[N-]", "bond_dissociation_enthalpy_kcal_per_mol": 79.5}
{"bond": "C-H", "radicals_formed": "[CH2]CC(=O)CC=[N+]=[N-] + hydrogen atom, [H]", "bond_dissociation_enthalpy_kcal_per_mol": 101.7}
{"bond": "C-H", "radicals_formed": "C[CH]C(=O)CC=[N+]=[N-] + hydrogen atom, [H]", "bond_dissociation_enthalpy_kcal_per_mol": 90.9}
{"bond": "C-H", "radicals_formed": "CCC(=O)[CH]C=[N+]=[N-] + hydrogen atom, [H]", "bond_dissociation_enthalpy_kcal_per_mol": 74.0}
{"bond": "C-H", "radicals_formed": "CCC(=O)C[C]=[N+]=[N-] + hydrogen atom, [H]", "bond_dissociation_enthalpy_kcal_per_mol": 95.6}